**Calculated geometry (isolated molecules, Å, at the energy minimum)**

27
C9H16S2
C -0.1692 0.7875 -0.1720
C 0.6625 -0.3339 0.4593
C -2.6958 0.9097 0.9127
H 1.6623 -2.1520 -0.1031
H 1.9117 -1.6127 -2.5287
H -0.7044 -1.7573 1.3080
H -3.7640 0.8989 0.7001
H 2.6656 -0.3815 -1.5294
H -0.6171 -0.4827 3.6679
H -2.3885 1.9448 1.0604
H 0.7899 -1.5546 2.1986
H 1.3212 0.6947 -3.3094
C 1.7027 -0.8196 -1.8098
C -0.7189 -0.0943 2.6549
H 1.5916 0.1460 0.7949
H -0.2837 1.6018 0.5458
H -0.1051 -0.1886 -2.7942
C 0.0066 -1.0105 1.6652
C 0.8288 0.2580 -2.4397
S -1.8768 0.2766 -0.5666
H -0.1037 2.1269 -1.8547
S -2.5157 -0.0199 2.4449
H 0.1043 -1.9080 -0.8740
H 1.4579 1.8092 -1.1025
C 1.0262 -1.3995 -0.5743
C 0.5181 1.3450 -1.4191
H -0.3061 0.9161 2.6646

Structure: C1CC[C@H]2SCSCC[C@H]2C1

27
C9H16S2
C -1.5526 0.3232 2.0253
H 0.6706 1.6311 0.9443
H 1.8017 -2.5722 0.0980
H -2.4473 0.2862 2.6483
H -1.3880 2.4762 2.0395
H -1.5612 -1.7915 1.5649
H -0.6953 0.2093 2.6958
C 0.7850 0.6608 -1.7068
C -0.3156 0.5560 -0.6472
S 2.5477 -1.5226 -1.9330
H 2.3303 0.1626 -0.2269
C -0.3440 -0.7713 0.1147
H -0.2278 2.6542 -0.1647
C 2.1667 0.1318 -1.3054
S -0.3060 -2.2346 -0.9629
H 0.4723 0.1319 -2.6062
H -1.2718 0.6385 -1.1770
H 2.9476 0.7435 -1.7561
C 1.4683 -2.5678 -0.9395
C -0.2583 1.7011 0.3672
H -2.4705 -0.8062 0.4291
H 0.8790 1.7155 -1.9780
H -2.3654 1.8333 0.7314
C -1.5603 -0.8388 1.0356
H 0.5524 -0.8444 0.7392
C -1.4538 1.6657 1.3123
H 1.5965 -3.5715 -1.3419

Structure: C1CC[C@H]2SCSCC[C@@H]2C1

27
C12H10N2O3
C -1.7464 2.5845 0.5828
N -0.2791 -5.2443 -2.5836
C 0.3582 -3.3683 -0.9111
O -0.1792 1.0703 1.4290
C 0.0046 -4.4060 -1.8366
H 2.3216 -0.6035 2.4875
C 0.1154 -2.0324 -1.2374
H 1.7808 -2.9345 2.1244
C -0.3675 3.4585 -1.4549
H 0.2611 0.0031 -0.6145
C -0.4288 2.4027 1.2932
C 1.4678 -0.3446 1.8708
C -1.5447 2.8004 -0.8976
C 1.3029 -2.6859 1.1863
H -2.2392 3.4573 1.0087
H -2.3746 1.7093 0.7379
N 1.0010 0.8094 2.1658
H 1.1504 -4.7321 0.5475
C 0.9557 -3.6979 0.3059
H -2.4632 2.8426 -1.4719
H 0.4105 3.8052 -0.7888
C 0.4463 -1.0248 -0.3447
O 0.3054 3.2805 1.6365
H -0.3313 -1.7872 -2.1898
O -0.5150 2.0276 -1.5166
H -0.4494 3.9573 -2.4110
C 1.0366 -1.3474 0.8825

Structure: N#Cc1ccc(/C=N\OC(=O)C[C@H]2CO2)cc1

19
C4H9NO4S
H -1.0378 -0.2783 2.1502
O -0.0163 1.1899 1.2331
O 1.7314 -0.9917 0.9115
C 0.3789 1.7324 0.0637
O 0.1407 1.2265 -1.0041
C 1.1236 3.0073 0.2901
H 1.9636 2.8158 0.9539
H 0.4710 3.7289 0.7770
H 1.4710 3.3970 -0.6591
H 0.6130 -0.9081 -1.4178
C -1.0383 -2.1886 -1.4074
N 0.2410 -1.6968 -0.9043
H -0.8869 -2.5521 -2.4197
H -1.3612 -3.0151 -0.7830
H -1.8108 -1.4164 -1.4238
C -0.6887 -0.0501 1.1490
O -0.1707 -2.5566 1.3574
H -1.5187 -0.0140 0.4446
S 0.3951 -1.4300 0.6884

Structure: CNS(=O)(=O)COC(C)=O

17
C6H6N2OS2
H -2.2186 -3.7118 0.6860
O 1.6002 2.5651 0.4774
H -1.3721 -2.5656 2.8978
S -0.2088 -0.0125 -2.8492
C -0.4260 -0.7370 0.2750
S -1.2272 -1.9461 -0.6583
C 1.6330 2.7618 -0.7228
C -1.6538 -2.7988 0.7691
C 0.3610 0.7606 -1.5089
C -1.2044 -2.1859 1.9024
H -0.0509 -0.3481 2.3644
N 0.2258 0.3850 -0.2333
H 1.1729 2.2283 -2.6388
N 1.0784 1.9576 -1.6734
C -0.4939 -0.9936 1.6206
H 0.6541 1.0064 0.4523
H 2.1301 3.6345 -1.1604

Structure: O=CNC(=S)Nc1cccs1

16
C6H6ClNOS
C 1.5489 -2.4785 -1.1534
H -2.1218 -0.1495 1.3877
C 1.2433 -1.0366 -0.8465
C -0.3625 0.4229 0.2769
C -1.4913 0.6439 1.0149
Cl -0.6829 4.5084 0.6625
H 1.3303 -3.1305 -0.3096
H -2.5700 2.4266 1.7873
C -0.7809 2.7990 0.6486
S 0.4326 1.8896 -0.1758
H 0.9473 -2.7996 -2.0032
N 0.1272 -0.8307 -0.0854
C -1.7364 2.0283 1.2319
H -0.3931 -1.6266 0.2389
O 1.9121 -0.1065 -1.2557
H 2.5972 -2.5601 -1.4191

Structure: CC(=O)Nc1ccc(Cl)s1